Computed positions (Å) and forces (eV/Å, ±0.009), a distorted molecule. Atoms in the order of the SMILES, hydrogens last

OCC[C@H]1[C@H]2C=CC=C[C@H]21:

Energy above the relaxed shape: 0.259 eV

atom x y z Fx Fy Fz
O1 2.641 1.206 1.487 0.009 0.000 0.023
C2 1.867 1.408 0.308 0.020 0.053 -0.084
C3 1.315 0.069 -0.124 0.067 -0.298 1.020
C4 0.415 -0.511 0.980 -2.613 0.896 -5.657
C5 -1.066 -0.073 0.982 0.628 -0.460 0.440
C6 -1.676 0.757 -0.062 0.210 0.063 0.029
C7 -1.755 0.360 -1.347 0.000 -0.003 -0.020
C8 -1.385 -0.987 -1.740 -0.011 0.016 0.015
C9 -0.955 -1.884 -0.831 0.225 0.053 0.037
C10 -0.674 -1.518 0.562 0.407 0.421 0.665
H11 2.974 2.054 1.782 -0.011 -0.010 -0.010
H12 2.486 1.833 -0.487 0.018 0.020 0.001
H13 1.039 2.098 0.507 0.011 -0.015 -0.010
H14 0.812 0.192 -1.081 -0.195 -0.110 0.175
H15 2.146 -0.623 -0.281 0.045 0.043 -0.049
H16 0.830 -0.650 1.872 1.520 -0.554 3.405
H17 -1.455 0.062 1.981 -0.162 -0.027 -0.007
H18 -2.108 1.704 0.236 0.006 -0.003 0.005
H19 -2.199 1.012 -2.087 -0.007 -0.019 0.025
H20 -1.563 -1.297 -2.760 -0.017 -0.007 0.006
H21 -0.838 -2.922 -1.111 0.000 -0.007 0.004
H22 -0.817 -2.301 1.294 -0.153 -0.055 -0.013